A molecule relaxed and distorted, calculated positions (Å). Atoms in the order of the SMILES, hydrogens last

NC=C=CCCF:

3.02 eV higher:
atom	x (Å)	y (Å)	z (Å)
N1	-1.11	-1.15	-2.22
C2	-1.10	0.12	-1.55
C3	-0.01	0.54	-0.86
C4	0.78	1.13	-0.01
C5	0.95	0.55	1.31
C6	0.12	-0.52	1.74
F7	0.39	-0.88	3.19
H8	-0.13	-1.58	-2.52
H9	-1.48	-1.29	-3.17
H10	-1.98	0.66	-1.58
H11	1.63	1.65	-0.38
H12	1.00	1.38	1.87
H13	2.06	0.30	1.48
H14	0.10	-1.22	1.22
H15	-1.00	-0.19	1.74

Relaxed:
atom	x (Å)	y (Å)	z (Å)
N1	-1.03	-1.13	-2.34
C2	-1.08	0.06	-1.60
C3	-0.12	0.56	-0.87
C4	0.83	1.02	-0.08
C5	1.03	0.61	1.35
C6	0.05	-0.44	1.80
F7	0.31	-0.77	3.13
H8	-0.08	-1.46	-2.49
H9	-1.52	-1.08	-3.22
H10	-2.05	0.56	-1.63
H11	1.52	1.76	-0.47
H12	0.94	1.49	2.00
H13	2.05	0.23	1.48
H14	0.14	-1.35	1.21
H15	-0.98	-0.08	1.74